Geometry (calculated, gas phase, Å, at the energy minimum):

CC(C)(C)[C@H]1CCC[C@@H]1C(=O)O, C10H18O2

30
CC(C)(C)[C@H]1CCC[C@@H]1C(=O)O C10H18O2
H -0.1162 0.9036 3.3275
H 0.0843 2.5154 -3.3161
H 0.4263 2.4990 0.7313
H 1.4237 0.9276 2.4630
H 0.4213 -2.0574 1.1896
H -2.2171 0.2869 2.1545
H -1.0597 2.4704 1.6881
H 0.6491 -3.2744 -1.2196
O -0.3626 1.7852 -2.8692
C 0.4591 0.4228 2.5351
H 1.8992 -1.8547 0.2746
C -0.5228 1.9800 0.8751
H -0.8672 -2.4718 -0.8144
C -0.2925 0.5048 1.2063
H -1.0726 0.1064 -1.3092
C 0.4015 -1.2611 -2.0557
H -1.1187 2.1025 -0.0308
C 0.8268 -1.6590 0.2617
H 1.4547 -1.2141 -2.3417
C 0.5537 1.2380 -2.0395
H -0.1930 -1.4257 -2.9529
O 1.6730 1.6727 -1.9485
H -1.5356 -1.2430 1.6132
C 0.5784 -0.1355 0.1057
H 0.6393 -0.6101 2.8334
C 0.2020 -2.3130 -0.9721
C 0.0148 0.0337 -1.3219
C -1.6462 -0.1892 1.3563
H 1.5393 0.3824 0.1307
H -2.2424 -0.1226 0.4457

Rotational constants (GHz): 1.168, 0.805, 0.605

CC(C)(C)[C@H]1CCC[C@H]1C(F)(F)F, C10H17F3

30
CC(C)(C)[C@H]1CCC[C@H]1C(F)(F)F C10H17F3
H 1.4743 1.0867 0.9145
C 1.8481 -0.9406 1.6100
F -0.5117 0.7243 2.4350
H 1.5709 1.2745 -2.0300
H 0.1895 1.5115 -3.0966
F -2.3437 0.3140 1.3733
C -0.4877 -1.0940 0.8891
H 2.4345 0.1413 -0.2089
C 0.3152 -0.3644 -0.2170
H 0.3478 -2.2417 2.5728
H -1.2360 -1.7606 0.4601
C 1.6020 0.0931 0.4903
H -1.4550 -0.9288 -2.1831
H -2.0373 0.7002 -2.5233
C 0.6274 0.8389 -2.3583
H -1.0651 2.6592 -1.3406
H -1.2912 1.9862 0.2663
H 0.3112 2.5031 -0.2593
H 0.8459 -2.7571 0.9719
C -0.3402 0.6435 -1.1854
H 2.7713 -1.4954 1.4555
H 1.9286 -0.4447 2.5751
H -2.3988 -0.0515 -0.9728
H 0.8418 -0.1105 -2.8524
C -1.2479 -0.2585 1.8948
C -0.6122 2.0216 -0.5797
C -1.6366 0.0536 -1.7415
C 0.6313 -1.8833 1.5866
F -1.6832 -1.0163 2.9145
H 0.6070 -1.2042 -0.8606

Rotational constants (GHz): 1.103, 0.699, 0.550

CC(C)(C)[C@H]1CCC[C@@H]1C(F)(F)F, C10H17F3

30
CC(C)(C)[C@H]1CCC[C@@H]1C(F)(F)F C10H17F3
F -2.3352 -1.7151 -1.3266
C -1.1129 0.8120 -1.8898
C -0.3872 -0.1353 0.2742
H 0.1619 -0.5261 2.9000
H 0.6439 -0.4620 -1.6473
H -2.9251 0.6286 -0.7294
F -0.4634 -2.7360 -1.0390
H -0.3857 1.5963 -2.1055
H 1.0360 -2.2674 1.2369
H 2.9065 0.8945 0.8079
C 1.6682 -1.4867 0.8132
C 0.8276 0.1981 2.4275
H -2.4199 2.3017 -0.9579
H 0.4097 1.1931 2.5789
H -1.7845 1.1475 1.3815
H 1.5452 1.9464 0.4498
C -1.0304 -1.6817 -1.6419
F -0.9475 -1.9027 -2.9628
H -0.5289 2.0201 0.5181
C 1.9306 0.9352 0.3232
H 1.8665 -1.7471 -0.2262
H -0.9407 -0.9530 0.7444
H -1.6085 0.5557 -2.8244
H 2.6206 -1.4921 1.3449
H 2.0901 0.7637 -0.7420
C -1.2014 1.1623 0.4627
H 1.7889 0.1573 2.9410
C -0.3710 -0.3800 -1.2612
C -2.0597 1.2878 -0.7916
C 1.0065 -0.1151 0.9414

Rotational constants (GHz): 1.126, 0.635, 0.511